**Calculated electron affinities of radicals (isolated molecules, 298.15 K, machine-learned potential, ±3 kJ/mol)**

radical: anion, electron affinity (kJ/mol)
C[N]CP(C)C1CCCC1(NCc1cccc(CN)c1)OC: C[N-]CP(C)C1CCCC1(NCc1cccc(CN)c1)OC, 148.5
CNCP(C)C1CCCC1(NCc1cccc(C[NH])c1)OC: CNCP(C)C1CCCC1(NCc1cccc(C[NH-])c1)OC, 171.5
CNCP(C)C1CCCC1([N]Cc1cccc(CN)c1)OC: CNCP(C)C1CCCC1([N-]Cc1cccc(CN)c1)OC, 174.3
CNCOc1ccccc1[CH]C(=O)NC=NO: CNCOc1ccccc1[CH-]C(=O)NC=NO, 208.8
CNCSc1cnoc1[NH]: CNCSc1cnoc1[NH-], 237.3
CNCOc1ccccc1CC(=O)NC=N[O]: CNCOc1ccccc1CC(=O)NC=N[O-], 246.8
CNCOC1=N[N]N=C1: CNCOc1cn[n-]n1, 291.3
CNCOc1ccccc1CC(=O)[N]C=NO: CNCOc1ccccc1CC(=O)[N-]C=NO, 309.0
CNCOc1cc(P(C)C)cc(B([O])O)c1CNc1ccccc1: CNCOc1cc(P(C)C)cc(B([O-])O)c1CNc1ccccc1, 349.2